Geometry and vibrations (calculated, isolated molecules, Å, at the energy minimum)

OCCBCCl, C3H8BClO:

14
OCCBCCl C3H8BClO
O -1.7266 0.0420 1.3420
C -1.7594 -0.2007 -0.0628
C -0.4332 0.2816 -0.6055
B 0.7948 -0.4478 0.0097
C 2.2376 0.1489 0.0726
Cl 2.4786 1.7201 -0.7518
H -2.5501 -0.2607 1.7270
H -2.5959 0.3340 -0.5193
H -1.8837 -1.2694 -0.2603
H -0.3824 0.0917 -1.6875
H -0.3450 1.3646 -0.5017
H 0.6870 -1.5540 0.4508
H 2.5042 0.2919 1.1225
H 2.9742 -0.5422 -0.3356

Harmonic vibrations (cm^-1): 32, 80, 137, 170, 229, 297, 392, 520, 551, 606, 670, 865, 914, 950, 981, 1068, 1094, 1127, 1158, 1190, 1242, 1269, 1295, 1384, 1413, 1417, 1452, 1534, 2598, 2995, 3011, 3048, 3048, 3080, 3104, 3856
Zero-point energy: 292 kJ/mol
Entropy at 298.15 K (vibrations below 60 cm^-1 counted as 60): 371.8 J/(mol K)
Rotational constants (GHz): 6.629, 1.110, 1.066

OCCCBC(F)(F)F, C4H8BF3O:

17
OCCCBC(F)(F)F C4H8BF3O
O -0.2064 -2.0199 -1.6844
C 1.0189 -1.4303 -1.2675
C 0.6838 -0.1610 -0.5171
C -0.1653 -0.4403 0.7204
B -0.7517 0.7214 1.5444
C -0.8963 2.1977 0.9259
F -1.6090 3.0497 1.6773
F -1.4686 2.1986 -0.2935
F 0.3327 2.7452 0.7854
H -0.0134 -2.8338 -2.1502
H 1.6474 -1.1991 -2.1311
H 1.5699 -2.1156 -0.6148
H 0.1589 0.5142 -1.1923
H 1.6155 0.3305 -0.2328
H 0.3240 -1.1632 1.3788
H -1.0844 -0.9649 0.4010
H -1.1561 0.5710 2.6506

Harmonic vibrations (cm^-1): 28, 32, 105, 120, 155, 219, 226, 247, 282, 408, 504, 515, 524, 540, 678, 768, 799, 857, 920, 951, 1022, 1084, 1111, 1113, 1142, 1156, 1182, 1249, 1261, 1321, 1338, 1372, 1394, 1426, 1456, 1488, 1528, 2666, 2944, 3001, 3045, 3051, 3060, 3110, 3866
Zero-point energy: 331 kJ/mol
Entropy at 298.15 K (vibrations below 60 cm^-1 counted as 60): 421.1 J/(mol K)
Rotational constants (GHz): 3.507, 0.707, 0.706

OCCCBC(F)F, C4H9BF2O:

17
OCCCBC(F)F C4H9BF2O
O -0.8689 -2.5977 -0.2407
C -1.6161 -1.5060 -0.7645
C -0.6440 -0.3835 -1.0498
C 0.0436 0.1287 0.2107
B 1.2346 1.0908 0.0430
C 1.7621 1.9699 1.2634
F 1.5994 3.2926 0.9151
F 1.0498 1.7803 2.4161
H -1.4777 -3.2929 0.0098
H -2.1315 -1.8010 -1.6822
H -2.3665 -1.1745 -0.0399
H -1.1861 0.4282 -1.5383
H 0.1008 -0.7439 -1.7613
H -0.6764 0.5071 0.9416
H 0.5106 -0.7282 0.7293
H 1.8514 1.1977 -0.9710
H 2.8147 1.8323 1.5188

Harmonic vibrations (cm^-1): 17, 42, 79, 107, 158, 229, 260, 292, 340, 460, 500, 519, 576, 785, 819, 903, 946, 970, 1030, 1068, 1086, 1100, 1128, 1141, 1179, 1257, 1271, 1330, 1337, 1371, 1388, 1409, 1425, 1455, 1484, 1528, 2633, 2946, 3005, 3039, 3053, 3054, 3056, 3092, 3866
Zero-point energy: 351 kJ/mol
Entropy at 298.15 K (vibrations below 60 cm^-1 counted as 60): 412.4 J/(mol K)
Rotational constants (GHz): 4.953, 0.707, 0.661

OCCCBc1ccc(F)cc1, C9H12BFO:

24
OCCCBc1ccc(F)cc1 C9H12BFO
O 2.4158 -1.2620 -0.6070
C 2.4164 0.0944 -1.0412
C 2.6284 0.9767 0.1709
C 1.5262 0.8017 1.2305
B 0.1356 1.2776 0.6866
C -1.0455 0.3434 0.3499
C -0.9273 -1.0570 0.3939
C -1.9938 -1.8860 0.0762
C -3.1963 -1.2979 -0.2795
F -4.2331 -2.0915 -0.5842
C -3.3722 0.0739 -0.3385
C -2.2870 0.8818 -0.0288
H 2.3039 -1.8236 -1.3751
H 1.4623 0.3353 -1.5239
H 3.2160 0.2610 -1.7675
H 2.6662 2.0143 -0.1687
H 3.6018 0.7404 0.6030
H 1.7882 1.4271 2.0896
H 1.5327 -0.2330 1.5722
H -0.0190 2.4499 0.4833
H 0.0224 -1.4998 0.6607
H -1.9125 -2.9627 0.0983
H -4.3316 0.4788 -0.6245
H -2.3976 1.9571 -0.0762

Harmonic vibrations (cm^-1): 26, 39, 69, 117, 135, 197, 254, 262, 299, 326, 370, 419, 424, 481, 495, 518, 639, 691, 724, 783, 826, 838, 840, 858, 891, 899, 978, 992, 996, 1031, 1035, 1055, 1091, 1111, 1127, 1166, 1182, 1204, 1257, 1270, 1280, 1310, 1321, 1328, 1363, 1382, 1428, 1456, 1476, 1489, 1528, 1547, 1624, 1642, 2562, 2992, 3025, 3034, 3048, 3084, 3098, 3183, 3194, 3214, 3214, 3857
Zero-point energy: 512 kJ/mol
Entropy at 298.15 K (vibrations below 60 cm^-1 counted as 60): 451.8 J/(mol K)
Rotational constants (GHz): 1.960, 0.451, 0.396

SBCCl, CH4BClS:

8
SBCCl CH4BClS
S 0.2499 -0.6433 -1.9572
B -0.0107 -0.8403 -0.2263
C -0.1040 0.3148 0.8310
Cl 0.0722 1.9822 0.2120
H 0.3159 0.6976 -1.9615
H -0.1238 -1.9572 0.1664
H 0.6649 0.1783 1.5912
H -1.0642 0.2679 1.3443

Harmonic vibrations (cm^-1): 142, 174, 437, 443, 644, 690, 744, 885, 894, 956, 1152, 1200, 1258, 1430, 2643, 2669, 3062, 3113
Zero-point energy: 135 kJ/mol
Entropy at 298.15 K (vibrations below 60 cm^-1 counted as 60): 310.8 J/(mol K)
Rotational constants (GHz): 9.573, 2.352, 1.910

SCBCc1ccccc1, C8H11BS:

21
SCBCc1ccccc1 C8H11BS
S 0.3679 -1.0986 3.8853
C 0.1449 -0.5967 2.1622
B -1.2224 0.1140 1.9111
C -1.6111 0.6352 0.4835
C -0.5989 0.4273 -0.6048
C -0.5894 -0.7483 -1.3564
C 0.3866 -0.9733 -2.3210
C 1.3743 -0.0222 -2.5508
C 1.3726 1.1563 -1.8131
C 0.3941 1.3767 -0.8500
H 1.5819 -1.6457 3.7614
H 0.2071 -1.4590 1.4916
H 0.9438 0.0791 1.8430
H -2.0037 0.2728 2.8004
H -2.5637 0.1581 0.2242
H -1.8635 1.6969 0.5861
H -1.3570 -1.4932 -1.1871
H 0.3736 -1.8901 -2.8937
H 2.1333 -0.1950 -3.3000
H 2.1310 1.9065 -1.9890
H 0.3987 2.2993 -0.2830

Harmonic vibrations (cm^-1): 26, 38, 56, 84, 182, 217, 242, 307, 403, 410, 481, 500, 582, 607, 633, 711, 742, 763, 808, 859, 860, 916, 937, 942, 986, 1003, 1006, 1019, 1050, 1072, 1110, 1134, 1160, 1174, 1200, 1213, 1288, 1301, 1328, 1361, 1407, 1423, 1486, 1533, 1631, 1654, 2606, 2702, 3005, 3020, 3042, 3061, 3166, 3167, 3186, 3194, 3208
Zero-point energy: 438 kJ/mol
Entropy at 298.15 K (vibrations below 60 cm^-1 counted as 60): 433.0 J/(mol K)
Rotational constants (GHz): 2.195, 0.532, 0.506